Computed electron affinities of radicals (gas phase, 298.15 K, from a machine-learned potential, ±1.8 kJ/mol)

radical	anion	electron affinity (kJ/mol)
N#CN1CC[N]C1	N#CN1CC[N-]C1	164